Geometry, calculated (gas phase, Å, at the energy minimum)

NC/C=N/CS, C3H8N2S

14
NC/C=N/CS
N 1.712 -1.673 -0.034
C 0.524 -1.549 -0.854
C -0.424 -0.437 -0.504
N -0.204 0.357 0.459
C -1.178 1.404 0.679
S -0.496 3.035 0.280
H 2.220 -0.798 -0.056
H 1.436 -1.787 0.933
H 0.821 -1.416 -1.897
H -0.032 -2.490 -0.827
H -1.317 -0.341 -1.136
H -1.481 1.393 1.722
H -2.067 1.306 0.047
H 0.485 2.995 1.187

Rotational constants (GHz): 7.844, 1.138, 1.081

NC/C=N\CS, C3H8N2S

14
NC/C=N\CS
N -0.468 1.980 -0.488
C -0.882 0.866 0.364
C 0.336 0.378 1.100
N 0.940 -0.738 1.006
C 0.421 -1.752 0.104
S 0.737 -1.368 -1.646
H 0.068 1.615 -1.267
H -1.276 2.446 -0.874
H -1.585 1.252 1.105
H -1.377 0.057 -0.175
H 0.783 1.112 1.767
H -0.659 -1.889 0.175
H 0.900 -2.696 0.340
H 2.064 -1.264 -1.510

Rotational constants (GHz): 4.162, 1.977, 1.497

CC(C)(C)[C@]12CSC[C@H]1N[C@H](NN)[C@@H]2O, C10H21N3OS

36
CC(C)(C)[C@]12CSC[C@H]1N[C@H](NN)[C@@H]2O
C 1.975 -0.487 -2.048
C 0.939 0.421 -1.369
C -0.157 0.683 -2.410
C 1.637 1.747 -1.046
C 0.367 -0.193 -0.048
C 1.468 -0.894 0.784
S 1.409 -2.689 0.459
C -0.108 -2.595 -0.542
C -0.734 -1.262 -0.196
N -1.379 -1.335 1.125
C -1.177 -0.082 1.829
N -2.474 0.550 2.063
N -2.486 1.503 3.117
C -0.319 0.826 0.893
O -1.156 1.735 0.218
H 2.321 0.011 -2.954
H 1.558 -1.447 -2.344
H 2.849 -0.679 -1.428
H -0.956 1.298 -2.008
H -0.579 -0.251 -2.784
H 0.286 1.199 -3.263
H 2.118 2.133 -1.945
H 2.414 1.617 -0.290
H 0.928 2.494 -0.692
H 1.316 -0.742 1.852
H 2.457 -0.515 0.540
H 0.125 -2.661 -1.602
H -0.762 -3.425 -0.277
H -1.475 -0.972 -0.940
H -0.963 -2.093 1.649
H -0.668 -0.246 2.787
H -3.155 -0.169 2.261
H -1.847 1.221 3.857
H -2.143 2.379 2.745
H 0.426 1.390 1.460
H -2.052 1.531 0.546

Rotational constants (GHz): 0.761, 0.487, 0.364